**Reaction energies (computed, gas phase, 298.15 K, ±0.03 eV)**

reaction: type | ΔH (eV) | Gibbs energy of reaction (eV)
- N#Cc1cccc(NCC(=O)O)c1 + O[N+](=O)[O-] -> N#Cc1cc(NCC(=O)O)ccc1[N+](=O)[O-] + O: nitration of the aromatic ring with nitric acid | -1.122 | -1.055
- N#Cc1cccc(NCC(=O)O)c1 + ClCl -> N#Cc1cccc(NCC(=O)O)c1Cl + Cl: chlorination of the aromatic ring | -1.222 | -1.191
- N#Cc1cccc(NCC(=O)O)c1 + ClCl -> N#Cc1cc(Cl)cc(NCC(=O)O)c1 + Cl: chlorination of the aromatic ring | -1.246 | -1.224
- N#Cc1cccc(NCC(=O)O)c1 + C -> CCNc1cccc(C#N)c1 + O=CO: exchange of groups with methane | 0.355 | 0.263
- N#Cc1cccc(NCC(=O)O)c1 + C -> C#N + Cc1cccc(NCC(=O)O)c1: exchange of groups with methane | 0.402 | 0.355
- N#Cc1cccc(NCC(=O)O)c1 + O[N+](=O)[O-] -> N#Cc1ccc([N+](=O)[O-])c(NCC(=O)O)c1 + O: nitration of the aromatic ring with nitric acid | -1.269 | -1.201
- N#Cc1cccc(NCC(=O)O)c1 + CN -> CNC(=O)CNc1cccc(C#N)c1 + O: condensation of the acid with methylamine | -0.359 | -0.315
- N#Cc1cccc(NCC(=O)O)c1 + ClCl -> N#Cc1cccc(NC(Cl)C(=O)O)c1 + Cl: chlorination of a saturated carbon | -1.266 | -1.230